Effects of one substituent (calculated, gas phase, 298.15 K, ±0.6 kcal/mol)

Addition of water to the C≡N bond with O:

| substituent | molecule | product | reaction enthalpy (kcal/mol) |
| --- | --- | --- | --- |
| hydroxy | N#CC(O)CC=O | NC(=O)C(O)CC=O | -24.9 |
| methylsulfonyl | CS(=O)(=O)C(C#N)CC=O | CS(=O)(=O)C(CC=O)C(N)=O | -24.4 |
| mercapto | N#CC(S)CC=O | NC(=O)C(S)CC=O | -22.9 |
| difluoromethyl | N#CC(CC=O)C(F)F | NC(=O)C(CC=O)C(F)F | -22.5 |
| 4-fluorophenyl | N#CC(CC=O)c1ccc(F)cc1 | NC(=O)C(CC=O)c1ccc(F)cc1 | -20.3 |
| methyl | CC(C#N)CC=O | CC(CC=O)C(N)=O | -19.4 |
| H | N#CCCC=O | NC(=O)CCC=O | -18.9 |
| isopropyl | CC(C)C(C#N)CC=O | CC(C)C(CC=O)C(N)=O | -18.5 |

Bond dissociation enthalpy:

| substituent | molecule | product | bond dissociation enthalpy (kcal/mol) |
| --- | --- | --- | --- |
| aminomethyl | NCC(NC(=O)c1ccccc1)C(F)(F)F | NCC(NC(=O)c1cc[c]cc1)C(F)(F)F + [H] | 112.9 |
| acetamido | CC(=O)NC(NC(=O)c1ccccc1)C(F)(F)F | CC(=O)NC(NC(=O)c1cc[c]cc1)C(F)(F)F + [H] | 112.9 |
| methyl | CC(NC(=O)c1ccccc1)C(F)(F)F | CC(NC(=O)c1cc[c]cc1)C(F)(F)F + [H] | 112.9 |
| tert-butyl | CC(C)(C)C(NC(=O)c1ccccc1)C(F)(F)F | CC(C)(C)C(NC(=O)c1cc[c]cc1)C(F)(F)F + [H] | 112.9 |
| carbamoyl | NC(=O)C(NC(=O)c1ccccc1)C(F)(F)F | NC(=O)C(NC(=O)c1cc[c]cc1)C(F)(F)F + [H] | 112.9 |
| isopropyl | CC(C)C(NC(=O)c1ccccc1)C(F)(F)F | CC(C)C(NC(=O)c1cc[c]cc1)C(F)(F)F + [H] | 112.9 |
| cyclopropyl | O=C(NC(C1CC1)C(F)(F)F)c1ccccc1 | O=C(NC(C1CC1)C(F)(F)F)c1cc[c]cc1 + [H] | 112.9 |
| ethyl | CCC(NC(=O)c1ccccc1)C(F)(F)F | CCC(NC(=O)c1cc[c]cc1)C(F)(F)F + [H] | 112.9 |
| acetyl | CC(=O)C(NC(=O)c1ccccc1)C(F)(F)F | CC(=O)C(NC(=O)c1cc[c]cc1)C(F)(F)F + [H] | 112.9 |
| methoxycarbonyl | COC(=O)C(NC(=O)c1ccccc1)C(F)(F)F | COC(=O)C(NC(=O)c1cc[c]cc1)C(F)(F)F + [H] | 112.9 |
| hydroxymethyl | O=C(NC(CO)C(F)(F)F)c1ccccc1 | O=C(NC(CO)C(F)(F)F)c1cc[c]cc1 + [H] | 112.9 |
| dimethylamino | CN(C)C(NC(=O)c1ccccc1)C(F)(F)F | CN(C)C(NC(=O)c1cc[c]cc1)C(F)(F)F + [H] | 113.0 |
| vinyl | C=CC(NC(=O)c1ccccc1)C(F)(F)F | C=CC(NC(=O)c1cc[c]cc1)C(F)(F)F + [H] | 113.0 |
| amino | NC(NC(=O)c1ccccc1)C(F)(F)F | NC(NC(=O)c1cc[c]cc1)C(F)(F)F + [H] | 113.0 |
| carboxy | O=C(NC(C(=O)O)C(F)(F)F)c1ccccc1 | O=C(NC(C(=O)O)C(F)(F)F)c1cc[c]cc1 + [H] | 113.0 |
| ethynyl | C#CC(NC(=O)c1ccccc1)C(F)(F)F | C#CC(NC(=O)c1cc[c]cc1)C(F)(F)F + [H] | 113.0 |
| H | O=C(NCC(F)(F)F)c1ccccc1 | O=C(NCC(F)(F)F)c1cc[c]cc1 + [H] | 113.0 |
| formyl | O=CC(NC(=O)c1ccccc1)C(F)(F)F | O=CC(NC(=O)c1cc[c]cc1)C(F)(F)F + [H] | 113.0 |
| methylthio | CSC(NC(=O)c1ccccc1)C(F)(F)F | CSC(NC(=O)c1cc[c]cc1)C(F)(F)F + [H] | 113.0 |
| mercapto | O=C(NC(S)C(F)(F)F)c1ccccc1 | O=C(NC(S)C(F)(F)F)c1cc[c]cc1 + [H] | 113.0 |
| hydroxy | O=C(NC(O)C(F)(F)F)c1ccccc1 | O=C(NC(O)C(F)(F)F)c1cc[c]cc1 + [H] | 113.0 |
| methoxy | COC(NC(=O)c1ccccc1)C(F)(F)F | COC(NC(=O)c1cc[c]cc1)C(F)(F)F + [H] | 113.1 |
| acetoxy | CC(=O)OC(NC(=O)c1ccccc1)C(F)(F)F | CC(=O)OC(NC(=O)c1cc[c]cc1)C(F)(F)F + [H] | 113.1 |
| trifluoromethyl | O=C(NC(C(F)(F)F)C(F)(F)F)c1ccccc1 | O=C(NC(C(F)(F)F)C(F)(F)F)c1cc[c]cc1 + [H] | 113.1 |
| methylsulfonyl | CS(=O)(=O)C(NC(=O)c1ccccc1)C(F)(F)F | CS(=O)(=O)C(NC(=O)c1cc[c]cc1)C(F)(F)F + [H] | 113.1 |
| chloro | O=C(NC(Cl)C(F)(F)F)c1ccccc1 | O=C(NC(Cl)C(F)(F)F)c1cc[c]cc1 + [H] | 113.1 |
| fluoro | O=C(NC(F)C(F)(F)F)c1ccccc1 | O=C(NC(F)C(F)(F)F)c1cc[c]cc1 + [H] | 113.1 |
| bromo | O=C(NC(Br)C(F)(F)F)c1ccccc1 | O=C(NC(Br)C(F)(F)F)c1cc[c]cc1 + [H] | 113.1 |
| cyano | N#CC(NC(=O)c1ccccc1)C(F)(F)F | N#CC(NC(=O)c1cc[c]cc1)C(F)(F)F + [H] | 113.1 |
| nitro | O=C(NC([N+](=O)[O-])C(F)(F)F)c1ccccc1 | O=C(NC([N+](=O)[O-])C(F)(F)F)c1cc[c]cc1 + [H] | 113.2 |

Condensation of the acid with methylamine with CN:

| substituent | molecule | product | reaction enthalpy (kcal/mol) |
| --- | --- | --- | --- |
| cyano | CN(C)N(C#N)C(=O)O | CNC(=O)N(C#N)N(C)C + O | -9.7 |
| phenoxy | CN(C)N(Oc1ccccc1)C(=O)O | CNC(=O)N(Oc1ccccc1)N(C)C + O | -9.0 |
| acetamido | CC(=O)NN(C(=O)O)N(C)C | CNC(=O)N(NC(C)=O)N(C)C + O | -8.3 |
| chloromethyl | CN(C)N(CCl)C(=O)O | CNC(=O)N(CCl)N(C)C + O | -8.0 |
| H | CN(C)NC(=O)O | CNC(=O)NN(C)C + O | -7.6 |
| propargyl | C#CCN(C(=O)O)N(C)C | C#CCN(C(=O)NC)N(C)C + O | -7.3 |